Binding of pairs of molecules, computed (gas phase, best geometry found, against the relaxed molecules far apart, from a machine-learned potential, ±0.4 kJ/mol):

pair	binding energy (kJ/mol)
ethylene glycol, OCCO with cyclopentadiene, C1=CCC=C1	23
C=C/C=C/O with trimethylamine, CN(C)C	47
O[C@@H](Br)CCl with c1cnc[nH]1	44
[C-]#[N+]CF with ethanol, CCO	20
N#CCCCl with aniline, Nc1ccccc1	31
CC(=O)[C@@H](N)O with hydrogen sulfide, S	11